## Bonds broken and formed, computed (isolated molecules, 298.15 K, bond dissociation enthalpies in kcal/mol, ±0.5 kcal/mol)

CCc1cc(C(C)=O)ccn1 + Cl → CC(=O)Cl + CCc1ccccn1
Broken: C-C in CCc1cc(C(C)=O)ccn1 95.9, Cl-H in Cl 103.0
Formed: C-Cl in CC(=O)Cl 84.2, C-H in CCc1ccccn1 111.7
ΔH = 198.9 - 195.9 = 3.0 kcal/mol

Nc1ccc(S)cn1 + C → CN + Sc1cccnc1
Broken: N-C in Nc1ccc(S)cn1 105.7, C-H in C 104.7
Formed: N-C in CN 84.2, C-H in Sc1cccnc1 108.1
ΔH = 210.4 - 192.3 = 18.1 kcal/mol

Cc1ccc(C=[N+](C)[O-])cc1 + [H][H] → C + C[N+]([O-])=Cc1ccccc1
Broken: C-C in Cc1ccc(C=[N+](C)[O-])cc1 103.5, H-H in [H][H] 104.1
Formed: C-H in C 104.7, C-H in C[N+]([O-])=Cc1ccccc1 112.7
ΔH = 207.6 - 217.4 = -9.8 kcal/mol

O=C(O)CNC(F)F + S → FC(F)S + NCC(=O)O
Broken: C-N in O=C(O)CNC(F)F 95.9, S-H in S 90.9
Formed: C-S in FC(F)S 75.6, N-H in NCC(=O)O 100.9
ΔH = 186.8 - 176.5 = 10.3 kcal/mol